# Conformers of CC(=O)N[C@@H]1CC[C@@H](C)C[C@H]1Cc1ccccc1 (calculated, gas phase, atoms numbered as in the SMILES, hydrogens last, ±0.4 kJ/mol)

conformer  shape                                                                                                                                              energy above the lowest (kJ/mol)
1          C1-C2-N4-C5 -177°; C2-N4-C5-C6 -127°; C10-C11-C12-C13 -162°; C11-C12-C13-C14 53°; N4 on C5 equatorial; C9 on C8 equatorial; C12 on C11 equatorial  0.00
2          C1-C2-N4-C5 176°; C2-N4-C5-C6 -101°; C10-C11-C12-C13 54°; C11-C12-C13-C14 82°; N4 on C5 equatorial; C9 on C8 equatorial; C12 on C11 equatorial     1.56
3          C1-C2-N4-C5 179°; C2-N4-C5-C6 -134°; C10-C11-C12-C13 -63°; C11-C12-C13-C14 105°; N4 on C5 equatorial; C9 on C8 equatorial; C12 on C11 equatorial   1.73
4          C1-C2-N4-C5 176°; C2-N4-C5-C6 -90°; C10-C11-C12-C13 -63°; C11-C12-C13-C14 -72°; N4 on C5 equatorial; C9 on C8 equatorial; C12 on C11 equatorial    3.45
5          C1-C2-N4-C5 173°; C2-N4-C5-C6 -83°; C10-C11-C12-C13 -63°; C11-C12-C13-C14 104°; N4 on C5 equatorial; C9 on C8 equatorial; C12 on C11 equatorial    3.78